## Calculated enthalpies of isomers (isolated molecules, 298.15 K)

### C15H25NO3 (±0.04 eV)

| isomer | enthalpy above the lowest of these (eV) |
| --- | --- |
| O=C(N[C@H]1CO[C@@H]2CCCC[C@@H]2C1)[C@H]1CCCCO1 | 0.000 |
| CC[C@H]1C[C@]2(C(N)=O)CCCC[C@H](C(=O)OC)C[C@H]12 | 0.029 |
| O=C(O)[C@H]1CN[C@@]2(COC3CCCC3)CCCC[C@@H]12 | 0.036 |
| O=C(CC(O)(O)C1CC1)[C@H]1CCC[C@H]2CCCN[C@@H]21 | 0.514 |
| CO[C@H]1C[C@@H]2C[C@](N)(OC(=O)[C@@H]3CCC[C@H]3C)C[C@@H]21 | 0.778 |
| C[C@H]([C@H]1CN[C@@H]2CCCCO[C@@H]2C1)[C@]12OCC[C@H]1O2 | 1.973 |

### C8H12OS (±0.009 eV)

| isomer | enthalpy above the lowest of these (eV) |
| --- | --- |
| C[S@](=O)[C@@H]1C=C[C@H](C)C=C1 | 0.000 |
| C[S@](=O)[C@@H]1C=C[C@@H](C)C=C1 | 0.002 |

### C11H20F2N4O (±0.012 eV)

| isomer | enthalpy above the lowest of these (eV) |
| --- | --- |
| CN[C@H]1CO[C@H](/N=C/N(C(F)F)[C@@H]2CCCN2)C1 | 0.000 |
| CN[C@H]1CO[C@H](/N=C/N(C(F)F)[C@H]2CCCN2)C1 | 0.000 |
| CN[C@H]1CO[C@H](/N=C\N(C(F)F)[C@@H]2CCCN2)C1 | 0.440 |

### C6H12N2O2 (±0.009 eV)

| isomer | enthalpy above the lowest of these (eV) |
| --- | --- |
| COCN(C)/C=C/C(N)=O | 0.000 |
| COCN(C)/C=C\C(N)=O | 0.259 |

### C14H22FNO2S (±0.04 eV)

| isomer | enthalpy above the lowest of these (eV) |
| --- | --- |
| O=C(O)[C@]12CCCC[C@H]3CNCS[C@]31CC[C@H](F)C2 | 0.000 |
| CC[C@]1(CC(=O)[C@H]2CCNC2)CCC[C@@](F)(C=O)S1 | 1.123 |

### C8H13NO (±0.009 eV)

| isomer | enthalpy above the lowest of these (eV) |
| --- | --- |
| C=C(CO/C=C\N)C1CC1 | 0.000 |
| C=C(CO/C=C/N)C1CC1 | 0.174 |

### C6H7NO2 (±0.008 eV)

| isomer | enthalpy above the lowest of these (eV) |
| --- | --- |
| N#C/C=C\CCC(=O)O | 0.000 |
| N#C/C=C/CCC(=O)O | 0.036 |

### C11H17NO2Si (±0.011 eV)

| isomer | enthalpy above the lowest of these (eV) |
| --- | --- |
| C[Si](C)(CO)[C@H]1c2cnccc2[C@@H]1CO | 0.000 |
| C[Si](C)(CO)[C@H]1c2cnccc2[C@H]1CO | 0.060 |